Bond dissociation enthalpies (calculated, isolated molecules, 298.15 K, ±0.4 kcal/mol)

**C=C=CCCF**

bond: radicals formed | bond dissociation enthalpy (kcal/mol)
- C-C: [CH]=C=C + [CH2]CF | 80.2
- C-C: [CH2]C=C=C + [CH2]F | 79.1
- C-F: [CH2]CC=C=C + [F] | 113.2
- C-H: [CH]=C=CCCF + [H] | 90.1
- C-H: C=C=[C]CCF + [H] | 88.3
- C-H: C=C=C[CH]CF + [H] | 88.0
- C-H: C=C=CC[CH]F + [H] | 99.8

**C=C=CCCOC**

- C-C: [CH]=C=C + [CH2]COC | 80.3
- C-C: [CH2]C=C=C + [CH2]OC | 74.0
- C-O: [CH2]CC=C=C + C[O] | 86.3
- C-O: C=C=CCC[O] + [CH3] | 83.9
- C-H: [CH]=C=CCCOC + [H] | 90.0
- C-H: C=C=[C]CCOC + [H] | 88.1
- C-H: C=C=C[CH]COC + [H] | 87.8
- C-H: C=C=CC[CH]OC + [H] | 95.1
- C-H: [CH2]OCCC=C=C + [H] | 96.3

**C=C=CCN(C)C**

- C-C: [CH]=C=C + [CH2]N(C)C | 71.6
- C-N: [CH2]C=C=C + C[N]C | 67.0
- C-N: C=C=CC[N]C + [CH3] | 79.4
- C-H: [CH]=C=CCN(C)C + [H] | 90.1
- C-H: C=C=[C]CN(C)C + [H] | 88.8
- C-H: C=C=C[CH]N(C)C + [H] | 82.1
- C-H: [CH2]N(C)CC=C=C + [H] | 92.3